# Electron affinities of radicals, calculated (isolated molecules, 298.15 K, machine-learned potential, ±0.4 kcal/mol)

radical	anion	electron affinity (kcal/mol)
C#C[CH]C(=O)OC	C#C[CH-]C(=O)OC	46.4
C#C[CH]C=O	C#C[CH-]C=O	48.7
C#CCCC#CC([CH2])=O	C#CCCC#CC([CH2-])=O	49.9
[C]#CCC(C)(C)C	[C-]#CCC(C)(C)C	67.6
[C]#CCC1CC1	[C-]#CCC1CC1	68.1
[C]#CCC#CCc1ccccc1	[C-]#CCC#CCc1ccccc1	71.1
[C]#CCC(=O)OC	[C-]#CCC(=O)OC	72.2
[C]#CCC#CCOC	[C-]#CCC#CCOC	72.6
[C]#CCC#CCSC	[C-]#CCC#CCSC	74.0
[C]#CCCC#CC(C)=O	[C-]#CCCC#CC(C)=O	74.4
[C]#CCC=O	[C-]#CCC=O	75.8